## Conformers (calculated, isolated molecules, atoms numbered as in the SMILES, hydrogens last, ±0.1 kcal/mol)

### C=C(C)/C=C/[C@@H]1C[C@@H]1C(C)=O

conformer: shape | energy above the lowest (kcal/mol)
1: C1-C2-C4-C5 -180°; C4-C5-C6-C7 -150°; C7-C8-C9-C10 165° | 0.00
2: C1-C2-C4-C5 179°; C4-C5-C6-C7 -152°; C7-C8-C9-C10 167° | 0.02

### C=C(C)/C=C/[C@@H]1C[C@H]1C(C)=O

1: C1-C2-C4-C5 179°; C4-C5-C6-C7 -20°; C7-C8-C9-C10 -151° | 0.00
2: C1-C2-C4-C5 -180°; C4-C5-C6-C7 89°; C7-C8-C9-C10 -147° | 0.48
3: C1-C2-C4-C5 38°; C4-C5-C6-C7 -22°; C7-C8-C9-C10 -149° | 3.16
4: C1-C2-C4-C5 39°; C4-C5-C6-C7 143°; C7-C8-C9-C10 -150° | 4.98

### C=C(C)/C=C\[C@@H]1C[C@@H]1C(C)=O

1: C1-C2-C4-C5 46°; C4-C5-C6-C7 -138°; C7-C8-C9-C10 165° | 0.00
2: C1-C2-C4-C5 -179°; C4-C5-C6-C7 -156°; C7-C8-C9-C10 169° | 0.11
3: C1-C2-C4-C5 180°; C4-C5-C6-C7 -146°; C7-C8-C9-C10 169° | 0.16
4: C1-C2-C4-C5 45°; C4-C5-C6-C7 129°; C7-C8-C9-C10 155° | 1.29
5: C1-C2-C4-C5 179°; C4-C5-C6-C7 158°; C7-C8-C9-C10 -8° | 2.51